## Bond dissociation enthalpies, calculated (gas phase, 298.15 K, some bonds left out, ±1.9 kJ/mol)

### NCc1ccc(Cl)o1

bond: radicals formed | bond dissociation enthalpy (kJ/mol)
- C-N: [NH2] (amino radical) + [CH2]c1ccc(Cl)o1 | 293
- C-C: [CH2]N + Clc1cc[c]o1 | 442
- C-Cl: NCc1cc[c]o1 + [Cl] (chlorine atom) | 423
- N-H: [NH]Cc1ccc(Cl)o1 + [H] (hydrogen atom) | 424
- C-H: N[CH]c1ccc(Cl)o1 + [H] (hydrogen atom) | 330
- C-H: NCc1[c]cc(Cl)o1 + [H] (hydrogen atom) | 502
- C-H: NCc1c[c]c(Cl)o1 + [H] (hydrogen atom) | 506

### NCc1ccc(S)o1

- C-N: [NH2] (amino radical) + [CH2]c1ccc(S)o1 | 293
- C-C: [CH2]N + Sc1cc[c]o1 | 437
- C-S: NCc1cc[c]o1 + [SH] (sulfanyl radical) | 397
- N-H: [NH]Cc1ccc(S)o1 + [H] (hydrogen atom) | 424
- C-H: N[CH]c1ccc(S)o1 + [H] (hydrogen atom) | 336
- C-H: NCc1[c]cc(S)o1 + [H] (hydrogen atom) | 501
- C-H: NCc1c[c]c(S)o1 + [H] (hydrogen atom) | 502
- S-H: NCc1ccc([S])o1 + [H] (hydrogen atom) | 301

### Nc1ccc(Br)o1

- C-N: [NH2] (amino radical) + Brc1cc[c]o1 | 466
- C-Br: Nc1cc[c]o1 + [Br] (bromine atom) | 362
- N-H: [NH]c1ccc(Br)o1 + [H] (hydrogen atom) | 325
- C-H: Nc1[c]cc(Br)o1 + [H] (hydrogen atom) | 504
- C-H: Nc1c[c]c(Br)o1 + [H] (hydrogen atom) | 505

### Nc1ccc(ON=O)o1

- C-N: [NH2] (amino radical) + O=NOc1cc[c]o1 | 465
- C-O: Nc1cc[c]o1 + [O]N=O | 336
- N-O: Nc1ccc([O])o1 + [N]=O | -32
- C-H: Nc1[c]cc(ON=O)o1 + [H] (hydrogen atom) | 505
- C-H: Nc1c[c]c(ON=O)o1 + [H] (hydrogen atom) | 505